Geometry and vibrations, calculated (gas phase, Å, at the energy minimum):

**C[P@](CS(C)(=O)=O)[C@]1(Cl)CC[C@@H](C(=O)O)Cc2[nH]nnc21, C11H17ClN3O4PS**

Vibrational wavenumbers, cm⁻¹: 29, 33, 37, 46, 70, 77, 112, 123, 141, 156, 171, 181, 190, 201, 220, 232, 247, 254, 292, 302, 315, 323, 335, 361, 371, 400, 434, 446, 460, 481, 515, 525, 591, 607, 643, 679, 699, 706, 716, 724, 756, 763, 776, 788, 816, 826, 866, 898, 910, 927, 938, 976, 983, 996, 999, 1025, 1076, 1094, 1107, 1110, 1135, 1162, 1176, 1179, 1206, 1215, 1244, 1269, 1291, 1314, 1320, 1325, 1337, 1355, 1360, 1363, 1382, 1392, 1398, 1407, 1430, 1456, 1460, 1472, 1478, 1484, 1485, 1496, 1517, 1632, 1821, 3028, 3032, 3035, 3043, 3062, 3062, 3066, 3097, 3102, 3107, 3129, 3138, 3152, 3171, 3177, 3651, 3770
Zero-point energy: 183.6 kcal/mol
Entropy at 298.15 K (vibrations below 60 cm^-1 counted as 60): 639.6 J/(mol K)
Rotational constants (GHz): 0.548, 0.133, 0.118

38
C[P@](CS(C)(=O)=O)[C@]1(Cl)CC[C@@H](C(=O)O)Cc2[nH]nnc21
N -0.7244 1.6004 2.5444
H -2.0749 1.0769 -1.9871
C -1.0175 1.4266 1.2383
H -0.9541 2.1013 -2.8360
H 1.9009 -3.1287 -2.0157
C -0.1326 -0.3282 -0.4444
H 0.2307 -2.5767 -2.2918
H -2.8768 1.7109 0.2640
O -2.8526 3.7478 -2.4837
H 0.1551 -3.5118 0.0605
H 0.1659 0.1008 -2.5113
H 1.6177 -1.6118 -2.8678
N 0.4545 -0.0646 1.9807
H 0.9299 1.2378 -1.4126
S 2.1240 -3.7836 1.2369
P 1.3912 -1.4271 -0.4484
N 0.1630 0.7001 2.9905
H -2.9248 5.5276 -1.0738
H 3.2863 -1.8143 1.8014
C -0.2459 0.3444 0.8834
C -1.3579 2.7545 -0.8532
H -2.2466 3.1396 1.0799
C -1.1463 1.6363 -1.8693
C 0.7788 -2.8108 0.6173
O -2.3355 4.9010 -0.6348
O 3.0046 -4.0607 0.1338
C 0.0101 0.6743 -1.5977
Cl -1.6673 -1.2833 -0.7152
H 0.2265 -2.4327 1.4742
H 3.7918 -3.2543 2.7404
C -2.2600 3.8191 -1.4417
H -1.0797 2.2955 3.1784
C 2.9490 -2.6902 2.3483
C 1.2493 -2.2567 -2.0728
C -1.9664 2.2776 0.4753
H -0.4067 3.2468 -0.6293
O 1.5779 -4.8706 1.9955
H 2.2628 -2.4130 3.1434

**C[P@](CS(C)(=O)=O)[C@@]1(Cl)CC[C@@H](C(=O)O)Cc2[nH]nnc21, C11H17ClN3O4PS**

Vibrational wavenumbers, cm⁻¹: 27, 38, 40, 53, 70, 78, 96, 113, 140, 154, 165, 189, 195, 199, 208, 223, 252, 265, 271, 289, 310, 317, 333, 345, 365, 401, 408, 446, 463, 515, 531, 549, 595, 602, 632, 697, 703, 706, 723, 733, 749, 756, 767, 774, 802, 819, 874, 886, 916, 934, 966, 974, 980, 981, 1000, 1025, 1069, 1086, 1100, 1118, 1140, 1166, 1178, 1190, 1202, 1210, 1244, 1273, 1282, 1301, 1319, 1328, 1338, 1350, 1360, 1366, 1379, 1393, 1403, 1409, 1434, 1460, 1466, 1470, 1478, 1482, 1489, 1499, 1511, 1621, 1811, 3030, 3037, 3039, 3046, 3058, 3060, 3077, 3080, 3100, 3119, 3132, 3137, 3145, 3168, 3174, 3652, 3769
Zero-point energy: 183.5 kcal/mol
Entropy at 298.15 K (vibrations below 60 cm^-1 counted as 60): 643.0 J/(mol K)
Rotational constants (GHz): 0.533, 0.132, 0.120

38
C[P@](CS(C)(=O)=O)[C@@]1(Cl)CC[C@@H](C(=O)O)Cc2[nH]nnc21
H 2.5736 1.0014 0.5353
C -0.1225 -0.2433 0.1171
H -1.5217 3.1199 0.1023
N 1.3953 1.6276 -2.5545
H 3.2655 0.0399 1.8620
H -2.8940 1.2908 1.6246
C -1.0217 0.4050 1.1796
H -3.0382 -0.2421 0.7888
H -2.6721 0.6922 -1.3269
S 3.4424 -2.9859 0.3599
C -2.4784 0.6903 0.8111
O -5.0409 1.0469 -0.4044
O -4.3764 3.1770 -0.5973
O 4.0792 -2.3773 1.4973
H 3.1056 -5.0203 1.3957
H 1.7307 -3.9152 1.6900
H 1.8472 1.0494 2.1652
Cl -1.0159 -1.6479 -0.6256
N 0.3443 2.4123 -2.2700
H 1.6520 -2.3241 -1.0126
H 0.2081 3.2601 -2.7931
H -1.0328 -0.2423 2.0582
C -0.4121 1.9087 -1.2719
C 2.2952 -1.8074 -0.3013
H -5.8957 1.4961 -0.3978
C 2.3422 0.4201 1.4265
C -1.6837 2.5210 -0.7964
C 2.4229 -4.3025 0.9475
C -4.1044 2.0071 -0.5190
H 1.9005 -4.7487 0.1060
C 0.2363 0.7371 -0.9453
P 1.3019 -1.0406 1.0581
N 1.3302 0.6093 -1.7524
H -0.5238 1.3312 1.4788
C -2.7122 1.4269 -0.5191
O 4.2426 -3.4902 -0.7163
H -2.0707 3.2027 -1.5533
H 2.9011 -1.0851 -0.8465

**C[P@](CS(C)(=O)=O)c1cccc(S)c1, C9H13O2PS2**

Vibrational wavenumbers, cm⁻¹: 16, 35, 61, 85, 117, 141, 157, 172, 184, 198, 203, 225, 258, 287, 312, 344, 371, 416, 425, 434, 464, 516, 541, 673, 691, 703, 705, 752, 772, 792, 795, 817, 899, 915, 918, 932, 938, 975, 979, 995, 1012, 1104, 1110, 1126, 1155, 1165, 1193, 1206, 1291, 1325, 1343, 1352, 1370, 1415, 1432, 1460, 1466, 1468, 1479, 1503, 1611, 1622, 2718, 3038, 3047, 3061, 3119, 3128, 3146, 3168, 3170, 3175, 3178, 3186, 3202
Zero-point energy: 128.3 kcal/mol
Entropy at 298.15 K (vibrations below 60 cm^-1 counted as 60): 533.6 J/(mol K)
Rotational constants (GHz): 1.072, 0.210, 0.200

27
C[P@](CS(C)(=O)=O)c1cccc(S)c1
H -2.2637 -2.9869 -1.7418
H 0.9956 1.1976 -2.6800
H 1.9456 2.1736 2.0009
C 1.4827 0.5947 -1.9153
C -2.1381 0.5587 -0.2343
C -2.2249 -1.9919 -1.3212
H 3.4182 1.8106 2.9487
C -3.4063 -1.3606 -0.9496
H 1.4875 -0.4479 -2.2318
C 2.4939 1.4073 2.5418
H -0.0940 -1.8616 -1.4528
H 2.5087 0.9358 -1.7919
C -3.3679 -0.0791 -0.4039
C 1.4651 -0.4308 0.7135
S -4.8976 0.6720 0.0437
H -4.3552 -1.8616 -1.0845
S 2.9902 0.1415 1.4162
H 1.7489 -1.3202 0.1463
C -0.9510 -0.0705 -0.6073
H 1.8934 0.9654 3.3318
P 0.6079 0.8478 -0.3275
O 3.5581 -0.9327 2.1763
H 0.8219 -0.7372 1.5388
O 3.7560 0.7556 0.3675
C -1.0024 -1.3551 -1.1556
H -2.0963 1.5551 0.1876
H -4.3762 1.8206 0.4846

**C[P@](CS(C)(=O)=O)n1cc(/C=C\c2nnc[nH]2)nn1, C9H13N6O2PS**

Vibrational wavenumbers, cm⁻¹: 18, 24, 37, 63, 76, 96, 103, 138, 158, 176, 185, 208, 213, 227, 234, 260, 292, 314, 321, 366, 391, 456, 470, 502, 519, 631, 647, 653, 674, 695, 703, 712, 738, 765, 775, 794, 819, 832, 834, 836, 851, 911, 942, 975, 977, 980, 998, 1024, 1028, 1053, 1065, 1084, 1095, 1163, 1166, 1200, 1203, 1212, 1251, 1288, 1325, 1354, 1355, 1367, 1377, 1401, 1417, 1440, 1454, 1462, 1464, 1469, 1474, 1505, 1542, 1595, 1702, 3045, 3059, 3063, 3132, 3144, 3151, 3166, 3171, 3174, 3196, 3277, 3280, 3412
Zero-point energy: 149.2 kcal/mol
Entropy at 298.15 K (vibrations below 60 cm^-1 counted as 60): 589.0 J/(mol K)
Rotational constants (GHz): 0.862, 0.112, 0.108

32
C[P@](CS(C)(=O)=O)n1cc(/C=C\c2nnc[nH]2)nn1
C -1.6089 -0.4524 -0.0225
N 0.9976 -2.5425 -3.2496
C -0.4543 3.2615 0.0977
H -2.5244 -0.4903 0.5394
H 0.4065 3.0359 -0.5284
S 1.0483 2.7182 3.4334
N 0.1893 -4.4077 -4.0768
H 0.9985 0.6340 2.3245
C -1.6747 -2.5020 -1.4984
C -1.0768 -1.2825 -0.9837
C -1.2393 -3.3817 -2.4202
N 1.3971 -4.1632 -4.6758
H -2.6335 -2.7265 -1.0492
H 2.7894 -2.5792 -4.4277
P -0.8099 1.9018 1.2494
H -1.3297 3.4364 -0.5251
N 0.3447 0.3533 -0.6892
N -0.7078 0.5477 0.1334
H 1.6657 1.9429 1.3321
N 0.1243 -0.7383 -1.3556
H -1.8789 -4.2284 -2.6288
C 0.8583 1.6686 2.0122
H -0.9684 1.8583 4.3047
H 1.0506 -1.7051 -2.6743
C -0.0372 -3.4255 -3.2223
O 2.4131 2.6659 3.8559
H 0.0935 2.6037 5.5303
C 0.0528 1.9434 4.6671
O 0.4402 3.9776 3.1007
C 1.8573 -3.0459 -4.1648
H -0.2615 4.1479 0.7000
H 0.4780 0.9742 4.9118

**C[P@](CS(C)(=O)=O)n1nnnc1S(C)(=O)=O, C5H11N4O4PS2**

Vibrational wavenumbers, cm⁻¹: 30, 39, 52, 58, 93, 115, 130, 136, 185, 190, 196, 206, 229, 236, 250, 292, 316, 319, 327, 368, 388, 418, 454, 467, 516, 524, 570, 702, 709, 716, 733, 765, 774, 786, 823, 909, 944, 976, 980, 983, 984, 991, 1054, 1097, 1100, 1143, 1172, 1191, 1199, 1300, 1330, 1360, 1361, 1371, 1383, 1414, 1416, 1450, 1454, 1456, 1458, 1467, 1467, 1470, 3049, 3061, 3062, 3066, 3138, 3145, 3158, 3169, 3173, 3179, 3192
Zero-point energy: 119.2 kcal/mol
Entropy at 298.15 K (vibrations below 60 cm^-1 counted as 60): 568.3 J/(mol K)
Rotational constants (GHz): 0.646, 0.286, 0.232

27
C[P@](CS(C)(=O)=O)n1nnnc1S(C)(=O)=O
N -0.8894 1.0611 -0.8188
P -0.5110 0.8862 0.9128
N -1.3765 0.5980 -2.8967
H -0.1743 3.3057 0.7527
C -1.1850 0.0921 -1.7036
H -0.3115 2.6805 2.4204
C 1.3242 0.7881 0.7073
O 3.4660 0.3422 2.1380
O 1.3235 0.8678 3.2841
N -1.2009 1.9395 -2.7369
H -1.3353 -3.4292 -2.7193
H 2.0221 -1.8766 3.1981
O 0.0579 -1.9144 -0.7105
C -0.7073 2.6209 1.4068
S 2.0443 0.2112 2.2255
N -0.9058 2.2257 -1.5182
H 2.1166 -1.9957 1.4147
H 1.5773 0.0828 -0.0836
H 0.5546 -1.6170 2.2063
S -1.2167 -1.6321 -1.3074
C -1.2977 -2.3570 -2.9027
C 1.6342 -1.5024 2.2533
H -0.4103 -2.0852 -3.4649
H 1.7834 1.7574 0.5081
O -2.4166 -1.9122 -0.5901
H -2.2006 -2.0125 -3.3969
H -1.7651 2.8751 1.4216

**C[P@](CS(N)(=O)=O)C(F)(F)c1nnno1, C4H7F2N4O3PS**

Vibrational wavenumbers, cm⁻¹: 44, 66, 84, 101, 123, 131, 159, 178, 194, 205, 235, 250, 289, 303, 331, 366, 394, 405, 423, 468, 502, 548, 627, 633, 682, 688, 708, 716, 778, 791, 826, 898, 908, 942, 950, 972, 1045, 1082, 1098, 1106, 1129, 1164, 1182, 1230, 1331, 1403, 1406, 1425, 1437, 1471, 1478, 1584, 1590, 3047, 3059, 3130, 3137, 3150, 3496, 3636
Zero-point energy: 88.3 kcal/mol
Entropy at 298.15 K (vibrations below 60 cm^-1 counted as 60): 516.7 J/(mol K)
Rotational constants (GHz): 0.624, 0.516, 0.347

22
C[P@](CS(N)(=O)=O)C(F)(F)c1nnno1
O 2.9335 -0.5861 0.6345
H -1.8193 1.2087 -2.8294
C 1.7640 -0.8594 0.1013
N 1.2207 -1.9429 0.5553
H -0.8641 -1.7923 1.5228
C -1.2857 0.9740 0.0856
H -2.2073 -1.3469 2.4697
P -0.6554 -0.1605 -1.2370
N 2.1350 -2.3953 1.4841
H -0.3179 0.5845 -3.5108
F 1.5828 1.3083 -0.7113
C 1.2009 0.0366 -0.9673
S -1.0938 0.4196 1.7579
H -2.3570 1.0822 -0.0867
O 0.3102 0.4731 2.0308
F 1.8026 -0.3206 -2.1411
O -2.0217 1.1261 2.5772
N -1.6108 -1.1263 1.6859
N 3.1300 -1.6495 1.5623
H -0.2744 1.9802 -2.4090
C -0.7638 1.0329 -2.6260
H -0.8086 1.9538 0.0512